**Vibrations (calculated, isolated molecules, harmonic)**

**CC(=O)N[C@]1(C)CCCC[C@@H]2CNCC[C@@H]21, C13H24N2O**

Harmonic vibrations (cm^-1): 23, 43, 73, 86, 111, 165, 183, 191, 217, 254, 273, 303, 308, 330, 342, 347, 381, 410, 422, 427, 456, 487, 522, 531, 575, 639, 653, 692, 723, 786, 810, 830, 862, 882, 905, 925, 931, 957, 968, 980, 990, 1009, 1023, 1042, 1058, 1059, 1078, 1089, 1113, 1137, 1147, 1151, 1170, 1191, 1204, 1223, 1229, 1269, 1272, 1288, 1297, 1319, 1320, 1340, 1346, 1360, 1362, 1374, 1392, 1400, 1403, 1406, 1410, 1422, 1425, 1432, 1479, 1480, 1484, 1487, 1492, 1494, 1497, 1503, 1505, 1510, 1515, 1518, 1548, 1736, 2940, 2948, 3003, 3016, 3026, 3028, 3032, 3045, 3048, 3048, 3054, 3055, 3066, 3068, 3073, 3078, 3080, 3104, 3124, 3141, 3144, 3148, 3542, 3643
Zero-point energy: 9.947 eV
Entropy at 298.15 K (vibrations below 60 cm^-1 counted as 60): 521.4 J/(mol K)
Rotational constants (GHz): 0.736, 0.443, 0.342

**C[S@](=O)C[C@H](Br)CC(=O)O, C5H9BrO3S**

Harmonic vibrations (cm^-1): 35, 80, 93, 142, 161, 187, 213, 223, 254, 304, 337, 397, 470, 516, 590, 620, 700, 713, 766, 874, 898, 910, 924, 958, 984, 1002, 1066, 1112, 1154, 1205, 1231, 1290, 1312, 1337, 1346, 1381, 1428, 1442, 1458, 1474, 1494, 1822, 3039, 3046, 3092, 3110, 3114, 3154, 3157, 3162, 3397
Zero-point energy: 3.916 eV
Entropy at 298.15 K (vibrations below 60 cm^-1 counted as 60): 447.4 J/(mol K)
Rotational constants (GHz): 0.862, 0.665, 0.421

**C[S@](=O)C[C@@H](Br)CC(=O)O, C5H9BrO3S**

Harmonic vibrations (cm^-1): 35, 86, 98, 135, 160, 188, 212, 221, 246, 307, 359, 398, 447, 484, 593, 636, 708, 725, 758, 861, 890, 905, 947, 959, 982, 995, 1069, 1122, 1158, 1199, 1218, 1270, 1309, 1342, 1350, 1391, 1426, 1449, 1459, 1474, 1481, 1831, 3047, 3053, 3067, 3103, 3124, 3142, 3156, 3163, 3418
Zero-point energy: 3.915 eV
Entropy at 298.15 K (vibrations below 60 cm^-1 counted as 60): 446.9 J/(mol K)
Rotational constants (GHz): 1.117, 0.544, 0.409

**O=C(O)[C@H]1C[C@H]1/C=C/[SiH3], C6H10O2Si**

Harmonic vibrations (cm^-1): 45, 74, 95, 118, 152, 211, 241, 324, 374, 399, 456, 612, 628, 647, 668, 758, 788, 811, 841, 857, 888, 942, 948, 956, 977, 1014, 1026, 1082, 1108, 1133, 1164, 1167, 1221, 1267, 1317, 1334, 1398, 1454, 1493, 1661, 1805, 2241, 2246, 2257, 3117, 3152, 3159, 3173, 3212, 3252, 3772
Zero-point energy: 3.970 eV
Entropy at 298.15 K (vibrations below 60 cm^-1 counted as 60): 420.8 J/(mol K)
Rotational constants (GHz): 2.399, 0.653, 0.576

**O=C(O)[C@H]1C[C@H]1/C=C\[SiH3], C6H10O2Si**

Harmonic vibrations (cm^-1): 18, 34, 64, 132, 161, 208, 264, 341, 401, 456, 478, 612, 626, 652, 674, 740, 752, 787, 827, 850, 883, 938, 953, 965, 973, 1010, 1026, 1082, 1101, 1133, 1149, 1167, 1219, 1276, 1319, 1352, 1431, 1454, 1493, 1655, 1804, 2242, 2249, 2254, 3125, 3151, 3164, 3189, 3212, 3250, 3770
Zero-point energy: 3.972 eV
Entropy at 298.15 K (vibrations below 60 cm^-1 counted as 60): 421.6 J/(mol K)
Rotational constants (GHz): 2.656, 0.646, 0.621

**O=C(O)[C@H]1C[C@@H]1/C=C/[SiH3], C6H10O2Si**

Harmonic vibrations (cm^-1): 45, 61, 95, 110, 148, 200, 218, 272, 352, 445, 529, 613, 628, 633, 654, 762, 804, 806, 825, 890, 908, 948, 954, 958, 976, 1014, 1040, 1084, 1089, 1117, 1144, 1171, 1230, 1242, 1301, 1344, 1391, 1454, 1505, 1659, 1805, 2245, 2249, 2255, 3127, 3134, 3157, 3166, 3213, 3254, 3769
Zero-point energy: 3.967 eV
Entropy at 298.15 K (vibrations below 60 cm^-1 counted as 60): 424.4 J/(mol K)
Rotational constants (GHz): 4.168, 0.488, 0.468